# Calculated electron affinities of radicals (isolated molecules, 298.15 K, ±1.7 kJ/mol)

radical: anion, electron affinity (kJ/mol)
- B[CH]S(C)(=O)=O: B[CH-]S(C)(=O)=O, 327
- B[CH]S(C)=O: B[CH-]S(C)=O, 274